Reaction energies (computed, gas phase, 298.15 K, ±0.02 eV)

reaction: reaction enthalpy (eV), ΔG (eV), log10 K
CC(O)C(O)P(C)C + C -> CC(C)O + CP(C)CO: 0.327, 0.208, -3.5